Conformers, computed (gas phase, atoms numbered as in the SMILES, hydrogens last, machine-learned potential, ±0.004 eV):

CC(=O)Cc1ccnc(O)c1

conformer,shape,relative energy (eV)
1,C1-C2-C4-C5 77°; C2-C4-C5-C6 63°; N8-C9-O10-H19 0°,0.000
2,C1-C2-C4-C5 81°; C2-C4-C5-C6 65°; N8-C9-O10-H19 0°,0.001
3,C1-C2-C4-C5 -61°; C2-C4-C5-C6 110°; N8-C9-O10-H19 0°,0.019
4,C1-C2-C4-C5 168°; C2-C4-C5-C6 71°; N8-C9-O10-H19 0°,0.038

CC(=O)Nc1ccnc(O)c1

conformer,shape,relative energy (eV)
1,C1-C2-N4-C5 178°; C2-N4-C5-C6 1°; N8-C9-O10-H18 0°,0.000
2,C1-C2-N4-C5 177°; C2-N4-C5-C6 -179°; N8-C9-O10-H18 0°,0.003
3,C1-C2-N4-C5 0°; C2-N4-C5-C6 -179°; N8-C9-O10-H18 0°,0.129
4,C1-C2-N4-C5 0°; C2-N4-C5-C6 0°; N8-C9-O10-H18 0°,0.145
5,C1-C2-N4-C5 -177°; C2-N4-C5-C6 179°; N8-C9-O10-H18 -179°,0.179

CC(=O)Oc1ccnc(O)c1

conformer,shape,relative energy (eV)
1,C1-C2-O4-C5 179°; C2-O4-C5-C6 -53°; N8-C9-O10-H17 0°,0.000
2,C1-C2-O4-C5 -179°; C2-O4-C5-C6 92°; N8-C9-O10-H17 -1°,0.020
3,C1-C2-O4-C5 1°; C2-O4-C5-C6 93°; N8-C9-O10-H17 0°,0.186
4,C1-C2-O4-C5 -180°; C2-O4-C5-C6 140°; N8-C9-O10-H17 -178°,0.211
5,C1-C2-O4-C5 -177°; C2-O4-C5-C6 53°; N8-C9-O10-H17 180°,0.224

CC(C)(C)c1ccnc(O)c1

conformer,shape,relative energy (eV)
1,C1-C2-C5-C6 60°; N8-C9-O10-H23 0°,0.000
2,C1-C2-C5-C6 0°; N8-C9-O10-H23 0°,0.013
3,C1-C2-C5-C6 0°; N8-C9-O10-H23 180°,0.232

COC(=O)c1ccnc(O)c1

conformer,shape,relative energy (eV)
1,C1-O2-C3-O4 0°; O2-C3-C5-C6 180°; N8-C9-O10-H17 0°,0.000
2,C1-O2-C3-O4 0°; O2-C3-C5-C6 -1°; N8-C9-O10-H17 0°,0.005

COc1ccnc(O)c1

conformer,shape,relative energy (eV)
1,C1-O2-C3-C4 -180°; N6-C7-O8-H15 0°,0.000
2,C1-O2-C3-C4 -1°; N6-C7-O8-H15 0°,0.028
3,C1-O2-C3-C4 0°; N6-C7-O8-H15 180°,0.237
4,C1-O2-C3-C4 -179°; N6-C7-O8-H15 -180°,0.244